Calculated forces (eV/Å, ±0.009) and positions (Å), distorted molecules. Atoms in the order of the SMILES, hydrogens last

**N#Cc1ccc(/C(=C\[SiH3])C2CC2)cc1**

Energy above the relaxed shape: 1.70 eV

N1: force (-5.08, 2.43, 2.12); at (5.30, -1.94, -1.54)
C2: force (7.20, -3.48, -2.79); at (4.25, -1.47, -1.13)
C3: force (-1.79, 0.87, -0.51); at (3.01, -1.03, -0.72)
C4: force (-2.02, -1.24, 2.19); at (1.99, -1.92, -0.47)
C5: force (3.40, -0.65, -1.91); at (0.72, -1.41, 0.05)
C6: force (0.19, 2.28, -0.70); at (0.48, -0.08, 0.06)
C7: force (0.10, 2.50, -2.25); at (-0.85, 0.45, 0.46)
C8: force (1.70, -0.58, -0.33); at (-1.50, 1.49, -0.20)
Si9: force (-2.21, -4.80, -0.54); at (-0.91, 2.36, -1.83)
C10: force (-0.09, -1.13, 1.76); at (-1.40, -0.21, 1.59)
C11: force (-2.13, -0.19, 3.03); at (-2.78, 0.00, 1.99)
C12: force (1.38, 1.99, 1.97); at (-2.45, -1.33, 1.38)
C13: force (-0.52, 0.80, 0.48); at (1.52, 0.83, -0.36)
C14: force (0.83, 1.49, 0.58); at (2.75, 0.35, -0.77)
H15: force (0.21, 1.73, -0.39); at (2.10, -3.05, -0.41)
H16: force (-1.30, -0.98, 0.54); at (0.00, -2.12, 0.28)
H17: force (0.17, -0.18, 0.09); at (-2.46, 1.84, 0.18)
H18: force (2.06, 2.84, 0.53); at (-0.18, 3.47, -1.69)
H19: force (-0.08, 0.18, 0.07); at (-2.14, 2.70, -2.57)
H20: force (-0.32, 0.99, 0.80); at (-0.22, 1.29, -2.73)
H21: force (-0.38, -0.07, -0.66); at (-0.70, -0.37, 2.43)
H22: force (0.18, 0.13, -0.27); at (-3.47, 0.64, 1.47)
H23: force (0.49, -0.11, -2.24); at (-3.01, 0.01, 3.13)
H24: force (-0.88, -0.25, -2.94); at (-2.69, -1.57, 0.43)
H25: force (0.02, -1.54, 1.41); at (-2.30, -2.15, 1.98)
H26: force (0.03, -1.87, -0.23); at (1.38, 1.96, -0.27)
H27: force (-1.16, -1.16, 0.20); at (3.58, 1.08, -1.00)

**CC(C)(C)[C@H](C=O)/C=C\Cl**

Energy above the relaxed shape: 0.28 eV

C1: force (-0.73, -1.04, -1.23); at (0.39, -0.57, 1.67)
C2: force (0.35, 1.12, 0.54); at (-0.45, -0.47, 0.36)
C3: force (0.92, 0.36, -1.93); at (-1.05, -1.82, 0.02)
C4: force (1.67, -1.62, 1.47); at (-1.59, 0.57, 0.59)
C5: force (-1.12, -0.13, -0.31); at (0.46, 0.09, -0.81)
C6: force (-0.01, -1.04, -0.75); at (1.44, -0.96, -1.20)
O7: force (0.45, 0.02, 0.18); at (2.59, -0.97, -0.85)
C8: force (0.72, 1.53, 0.86); at (1.15, 1.36, -0.54)
C9: force (-0.36, -1.88, 0.20); at (0.81, 2.59, -0.96)
Cl10: force (0.03, 0.13, -0.07); at (-0.59, 2.90, -1.93)
H11: force (-0.10, 0.10, 0.23); at (1.25, -1.23, 1.50)
H12: force (0.16, -0.02, 0.22); at (-0.26, -0.99, 2.43)
H13: force (0.33, 0.83, 0.37); at (0.73, 0.39, 1.97)
H14: force (0.18, -0.11, 0.46); at (-1.57, -1.76, -0.96)
H15: force (-0.22, 0.22, 0.17); at (-0.29, -2.62, -0.06)
H16: force (-0.99, -0.50, 1.10); at (-1.76, -2.08, 0.75)
H17: force (-0.38, -0.20, 0.47); at (-2.20, 0.21, 1.39)
H18: force (-1.26, 0.37, -1.98); at (-2.19, 0.65, -0.25)
H19: force (0.31, 0.94, 0.05); at (-1.18, 1.50, 0.89)
H20: force (0.13, -0.20, 0.12); at (-0.22, 0.25, -1.66)
H21: force (0.09, 0.42, 0.30); at (1.05, -1.80, -1.83)
H22: force (-0.60, -0.09, -0.56); at (2.04, 1.33, 0.11)
H23: force (0.40, 0.79, 0.07); at (1.36, 3.45, -0.68)

**CC(=O)OC/C(=N\O)[Si](C)(C)C**

Energy above the relaxed shape: 1.59 eV

C1: force (1.14, 4.24, -0.62); at (2.85, -2.32, -0.39)
C2: force (0.80, -0.79, 0.38); at (2.21, -1.30, -1.36)
O3: force (0.32, 0.18, -0.89); at (2.59, -1.13, -2.48)
O4: force (-0.04, -0.14, 2.08); at (1.19, -0.63, -0.84)
C5: force (2.40, -1.10, 1.56); at (0.56, 0.43, -1.60)
C6: force (-1.89, 4.43, -1.98); at (-0.56, 0.90, -0.81)
N7: force (1.30, -4.09, 4.03); at (-1.26, 1.94, -1.40)
O8: force (-2.22, 3.19, -2.42); at (-0.80, 2.13, -2.64)
Si9: force (-2.74, -0.78, -0.27); at (-1.00, 0.44, 0.91)
C10: force (-1.95, 1.35, -0.79); at (-1.45, -1.40, 0.90)
C11: force (0.99, 0.30, -0.68); at (-2.53, 1.46, 1.34)
C12: force (2.46, 1.61, -0.86); at (0.28, 0.73, 2.10)
H13: force (0.14, -0.38, -0.67); at (3.21, -1.72, 0.48)
H14: force (0.35, -0.47, -0.24); at (3.63, -2.84, -0.87)
H15: force (-2.52, -2.54, 1.19); at (2.10, -2.86, 0.01)
H16: force (-0.05, 0.84, 0.29); at (1.35, 1.10, -1.92)
H17: force (-1.63, -1.14, -3.41); at (0.34, -0.09, -2.43)
H18: force (2.47, -1.98, 0.01); at (-1.51, 2.85, -2.91)
H19: force (0.84, 0.24, 0.17); at (-2.33, -1.58, 0.22)
H20: force (0.10, -0.24, 0.99); at (-1.84, -1.72, 1.84)
H21: force (1.13, -0.97, -0.36); at (-0.65, -1.99, 0.59)
H22: force (0.07, 0.11, -0.09); at (-2.27, 2.51, 1.37)
H23: force (-0.22, -0.20, -0.35); at (-3.37, 1.36, 0.68)
H24: force (-0.46, -0.40, 1.21); at (-2.83, 1.20, 2.32)
H25: force (-0.44, -0.71, 0.12); at (0.69, 1.77, 2.06)
H26: force (0.48, -0.25, -0.22); at (1.11, 0.10, 1.82)
H27: force (-0.79, -0.32, 1.86); at (0.11, 0.48, 3.09)

**CC(=O)[C@H]1C[C@@H]1CCO**

Energy above the relaxed shape: 0.28 eV

C1: force (-0.27, 0.77, -1.36); at (-1.21, -2.67, 1.78)
C2: force (-1.06, -0.99, -0.06); at (-0.06, -1.75, 1.33)
O3: force (-0.07, 0.38, 0.02); at (1.10, -2.10, 1.38)
C4: force (1.62, 0.54, -0.75); at (-0.51, -0.44, 0.79)
C5: force (-2.66, 1.18, -1.13); at (0.48, 0.71, 1.02)
C6: force (-0.38, 0.19, 1.24); at (0.38, 0.12, -0.36)
C7: force (0.18, -1.71, -0.34); at (-0.24, 0.91, -1.48)
C8: force (-0.88, 0.85, 0.25); at (0.74, 1.80, -2.17)
O9: force (1.28, 0.27, 1.36); at (1.12, 2.83, -1.30)
H10: force (-0.26, -0.01, 0.19); at (-1.77, -2.14, 2.54)
H11: force (0.36, -0.56, 0.31); at (-0.84, -3.60, 2.14)
H12: force (0.69, 0.33, 0.84); at (-1.90, -2.87, 0.91)
H13: force (-0.30, -0.07, 0.19); at (-1.55, -0.22, 0.71)
H14: force (0.81, -1.03, 0.02); at (-0.04, 1.70, 1.15)
H15: force (1.31, -0.25, 0.89); at (1.28, 0.48, 1.64)
H16: force (0.30, -0.35, -0.23); at (1.20, -0.52, -0.60)
H17: force (-0.56, 0.51, 0.24); at (-1.08, 1.47, -1.12)
H18: force (-0.20, 0.02, -0.01); at (-0.60, 0.19, -2.22)
H19: force (0.02, -0.04, -0.32); at (0.25, 2.30, -2.98)
H20: force (0.71, -0.45, -0.24); at (1.58, 1.25, -2.55)
H21: force (-0.65, 0.41, -1.11); at (1.59, 2.45, -0.52)

**COC/C=C\C#N**

Energy above the relaxed shape: 0.21 eV

C1: force (0.73, 1.97, 1.05); at (1.12, 2.05, -0.67)
O2: force (0.31, -0.23, -0.58); at (0.99, 1.00, 0.26)
C3: force (-2.48, 1.12, 0.50); at (0.23, -0.04, -0.30)
C4: force (-0.04, 0.42, -0.51); at (0.20, -1.14, 0.69)
C5: force (-0.66, -0.68, 0.35); at (-0.86, -1.85, 1.05)
C6: force (0.29, -0.09, 0.03); at (-2.16, -1.62, 0.52)
N7: force (-0.62, 0.12, -0.20); at (-3.20, -1.44, 0.06)
H8: force (-0.90, -1.33, -0.58); at (1.76, 2.88, -0.20)
H9: force (0.27, -0.41, -0.33); at (1.58, 1.77, -1.60)
H10: force (-0.13, -0.11, 0.05); at (0.15, 2.51, -0.90)
H11: force (1.60, -0.73, 0.15); at (-0.85, 0.35, -0.49)
H12: force (0.45, 0.02, -0.40); at (0.60, -0.41, -1.25)
H13: force (1.19, -0.26, 0.52); at (1.12, -1.38, 1.13)
H14: force (0.00, 0.19, -0.04); at (-0.77, -2.68, 1.74)

**COCCC(=O)CC(N)=O**

Energy above the relaxed shape: 2.47 eV

C1: force (3.80, -2.54, 0.47); at (1.82, 2.45, -0.47)
O2: force (-2.92, 4.26, -1.98); at (1.22, 1.17, -0.60)
C3: force (-0.94, -2.64, 3.65); at (1.97, 0.13, -0.32)
C4: force (1.24, -1.44, 0.72); at (1.08, -1.09, -0.55)
C5: force (2.28, -1.90, 2.44); at (-0.20, -1.00, 0.31)
O6: force (-0.26, 0.91, -2.40); at (-0.09, -1.27, 1.53)
C7: force (-2.32, -0.44, -0.57); at (-1.42, -0.73, -0.41)
C8: force (15.46, -1.78, 9.18); at (-2.86, -0.63, 0.23)
N9: force (-2.05, -0.43, 5.72); at (-2.76, -0.67, 1.57)
O10: force (-14.57, 1.67, -9.81); at (-3.75, -0.53, -0.35)
H11: force (-0.20, 0.60, -0.36); at (2.15, 2.49, 0.59)
H12: force (-0.75, 0.62, -0.48); at (1.17, 3.24, -0.72)
H13: force (-2.29, 0.47, 0.92); at (2.86, 2.43, -1.07)
H14: force (0.62, -0.26, -0.95); at (2.17, 0.15, 0.80)
H15: force (2.28, -0.09, -1.15); at (2.82, 0.06, -0.90)
H16: force (-0.32, 0.11, -0.10); at (0.88, -1.18, -1.62)
H17: force (-1.34, 1.30, -0.20); at (1.73, -2.01, -0.27)
H18: force (0.45, 0.05, 0.06); at (-1.58, -1.49, -1.19)
H19: force (0.28, 1.00, -0.69); at (-1.30, 0.17, -0.95)
H20: force (-1.07, 0.34, -1.92); at (-1.91, -0.88, 2.16)
H21: force (2.60, 0.19, -2.57); at (-3.67, -0.69, 2.22)

**CC(=O)CCSCCN**

Energy above the relaxed shape: 0.28 eV

C1: force (-0.05, -0.92, 1.43); at (0.26, 1.34, 3.13)
C2: force (-1.18, 0.20, -1.17); at (-0.09, 0.48, 1.98)
O3: force (0.92, -0.35, 0.51); at (-1.12, 0.69, 1.34)
C4: force (0.21, 0.66, -0.02); at (0.84, -0.67, 1.62)
C5: force (1.28, 0.07, -0.37); at (0.66, -1.19, 0.22)
S6: force (0.20, -0.31, 1.24); at (1.35, 0.04, -0.99)
C7: force (-0.38, 1.27, -0.54); at (0.54, -0.43, -2.49)
C8: force (-0.24, -3.08, -1.21); at (-0.79, 0.32, -2.71)
N9: force (1.03, 0.93, 1.35); at (-1.79, -0.11, -1.73)
H10: force (0.36, 0.29, -0.02); at (1.14, 1.91, 2.87)
H11: force (0.25, -0.11, 0.00); at (-0.58, 1.99, 3.37)
H12: force (-0.27, 0.86, -0.93); at (0.53, 0.68, 4.02)
H13: force (-0.03, -0.45, 0.31); at (0.63, -1.44, 2.35)
H14: force (0.02, -0.02, 0.06); at (1.87, -0.35, 1.80)
H15: force (-0.65, -0.31, -0.36); at (-0.38, -1.31, 0.03)
H16: force (-0.58, 0.58, 0.00); at (1.23, -2.14, 0.10)
H17: force (-0.21, -0.84, -0.11); at (0.40, -1.49, -2.48)
H18: force (-0.32, -0.11, 0.19); at (1.26, -0.18, -3.30)
H19: force (0.21, 1.79, 0.08); at (-0.58, 1.35, -2.75)
H20: force (0.21, 0.46, 0.87); at (-1.15, -0.01, -3.72)
H21: force (-0.21, 0.13, -0.01); at (-2.69, 0.26, -1.98)
H22: force (-0.56, -0.73, -1.29); at (-1.54, 0.34, -0.80)

**CS(=O)(=O)CC(=O)C[SiH3]**

Energy above the relaxed shape: 2.82 eV

C1: force (0.68, -1.70, 1.26); at (-1.37, -2.17, -1.33)
S2: force (0.75, 2.54, -18.33); at (-1.48, -0.53, -0.93)
O3: force (-5.70, 2.11, 9.71); at (-2.29, -0.16, 0.04)
O4: force (2.45, -2.42, 5.48); at (-2.06, 0.08, -2.42)
C5: force (1.47, -0.13, 1.34); at (0.09, 0.18, -0.96)
C6: force (1.12, 0.42, 0.24); at (0.67, -0.29, 0.36)
O7: force (-0.10, -0.14, 0.05); at (1.25, -1.35, 0.42)
C8: force (-0.09, -0.11, 0.05); at (0.47, 0.61, 1.54)
Si9: force (0.05, 0.07, -0.02); at (1.79, 1.96, 1.61)
H10: force (0.13, -1.04, -0.01); at (-0.83, -2.55, -0.46)
H11: force (0.01, 0.48, 0.12); at (-0.84, -2.39, -2.25)
H12: force (-0.01, 0.24, 0.07); at (-2.38, -2.58, -1.37)
H13: force (-0.39, -0.16, -0.02); at (-0.02, 1.26, -1.02)
H14: force (-0.32, -0.18, 0.01); at (0.69, -0.19, -1.79)
H15: force (0.01, 0.06, 0.04); at (-0.51, 1.08, 1.49)
H16: force (-0.01, 0.01, 0.02); at (0.55, 0.02, 2.45)
H17: force (-0.01, -0.02, -0.01); at (1.49, 2.85, 2.75)
H18: force (-0.01, -0.02, 0.00); at (3.12, 1.35, 1.77)
H19: force (-0.02, -0.02, 0.01); at (1.76, 2.74, 0.36)